Isomers (computed, isolated molecules, 298.15 K)

**C6H11NOS (±0.19 kcal/mol)**

{"isomer": "C=C(C)C/C(=N/O)SC", "relative_enthalpy_kcal_per_mol": 2.5}
{"isomer": "C=C(C)C/C(=N\\O)SC", "relative_enthalpy_kcal_per_mol": 0.0}

**C9H7NO (±0.5 kcal/mol)**

{"isomer": "C#Cc1cnccc1C(C)=O", "relative_enthalpy_kcal_per_mol": 48.5}
{"isomer": "C#Cc1cc(C(C)=O)ccn1", "relative_enthalpy_kcal_per_mol": 47.0}
{"isomer": "C#Cc1cccc(C(C)=O)n1", "relative_enthalpy_kcal_per_mol": 44.2}
{"isomer": "O=C=C/C=C/c1ccncc1", "relative_enthalpy_kcal_per_mol": 36.1}
{"isomer": "Oc1cccc2ncccc12", "relative_enthalpy_kcal_per_mol": 0.0}

**C11H20O (±0.2 kcal/mol)**

{"isomer": "CC(C)(C)[C@@H]1CCCC[C@@H]1C=O", "relative_enthalpy_kcal_per_mol": 4.7}
{"isomer": "CC(C)(C)[C@@H]1CCCC[C@H]1C=O", "relative_enthalpy_kcal_per_mol": 0.0}

**C9H18N2 (±0.5 kcal/mol)**

{"isomer": "C=CN1CCC(N(C)C)CC1", "relative_enthalpy_kcal_per_mol": 3.9}
{"isomer": "NCC1CCN(C2CC2)CC1", "relative_enthalpy_kcal_per_mol": 1.4}
{"isomer": "NCN1CCC(C2CC2)CC1", "relative_enthalpy_kcal_per_mol": 0.0}

**C9H12N2O4S (±0.3 kcal/mol)**

{"isomer": "NS(=O)(=O)c1ccccc1C[C@@H](O)/C=N/O", "relative_enthalpy_kcal_per_mol": 1.4}
{"isomer": "NS(=O)(=O)c1ccccc1C[C@@H](O)/C=N\\O", "relative_enthalpy_kcal_per_mol": 0.0}

**C11H14S2 (±0.2 kcal/mol)**

{"isomer": "CSC/C=C\\c1cccc(SC)c1", "relative_enthalpy_kcal_per_mol": 1.5}
{"isomer": "CSC/C=C/c1cccc(SC)c1", "relative_enthalpy_kcal_per_mol": 0.0}